# Geometry and vibrations (calculated, gas phase, Å, at the energy minimum)

## C#Cc1cc2ccc(Br)cc2o1, C10H5BrO

Harmonic vibrations (cm^-1): 68, 106, 136, 201, 252, 272, 298, 389, 413, 453, 489, 558, 603, 614, 647, 663, 684, 691, 754, 808, 839, 840, 874, 918, 964, 968, 1070, 1145, 1151, 1214, 1256, 1282, 1320, 1369, 1450, 1499, 1594, 1628, 1653, 2177, 3198, 3217, 3227, 3269, 3463
Zero-point energy: 303 kJ/mol
Entropy at 298.15 K (vibrations below 60 cm^-1 counted as 60): 414.2 J/(mol K)
Rotational constants (GHz): 2.637, 0.283, 0.256

17
C#Cc1cc2ccc(Br)cc2o1 C10H5BrO
C -0.393 -2.429 -1.087
C 0.206 -2.643 0.162
H 1.015 -1.781 1.974
H 0.519 5.274 1.638
H -0.828 1.960 -1.561
C 0.094 1.835 0.397
Br 0.556 -4.419 0.701
C 0.395 4.282 1.281
C 0.258 3.154 0.877
C 0.555 -1.608 1.014
C 0.270 -0.335 0.548
C -0.661 -1.142 -1.521
O 0.528 0.819 1.218
C -0.427 1.359 -0.764
C -0.323 -0.070 -0.689
H -0.641 -3.279 -1.704
H -1.123 -0.977 -2.485

## CS[C@@]12C[C@@H](F)C[C@@H](Cl)[C@@]1(Cl)O[C@@H](F)C2, C9H12Cl2F2OS

Harmonic vibrations (cm^-1): 84, 111, 118, 122, 144, 163, 185, 211, 236, 238, 253, 286, 309, 333, 345, 352, 391, 396, 440, 502, 515, 552, 625, 656, 709, 734, 746, 792, 827, 861, 889, 922, 983, 985, 998, 1012, 1040, 1066, 1084, 1109, 1121, 1142, 1166, 1191, 1216, 1226, 1265, 1279, 1309, 1322, 1335, 1348, 1357, 1364, 1383, 1397, 1412, 1418, 1471, 1484, 1490, 1493, 1498, 3060, 3069, 3085, 3088, 3104, 3111, 3124, 3137, 3150, 3150, 3151, 3174
Zero-point energy: 541 kJ/mol
Entropy at 298.15 K (vibrations below 60 cm^-1 counted as 60): 495.1 J/(mol K)
Rotational constants (GHz): 0.554, 0.414, 0.383

27
CS[C@@]12C[C@@H](F)C[C@@H](Cl)[C@@]1(Cl)O[C@@H](F)C2 C9H12Cl2F2OS
H -2.464 0.650 0.348
C 2.390 0.135 -0.534
C -0.795 -1.660 0.393
C 1.738 -0.908 0.387
H 0.664 2.431 2.749
H -1.092 -1.862 1.422
S -0.211 0.511 1.800
C 0.250 -0.538 0.368
H -1.225 0.945 -2.374
F -3.168 -1.753 0.332
H 2.175 -0.862 1.380
H 2.943 -0.296 -1.366
H 1.890 -1.904 -0.024
C -2.289 0.194 -0.623
H 1.999 1.451 2.122
C -2.068 -1.299 -0.395
C -1.114 0.920 -1.297
H 1.016 2.443 1.011
O 1.340 0.945 -1.054
H -3.187 0.329 -1.223
F 3.241 0.965 0.126
Cl -1.087 2.637 -0.811
H -2.090 -1.839 -1.338
Cl 0.307 -1.101 -2.324
H -0.363 -2.572 -0.013
C 0.194 0.206 -0.970
C 1.005 1.831 1.907